# Tautomers (calculated, gas phase, 298.15 K, ±0.014 to 0.03 eV)

| tautomer A | tautomer B | ΔH (A to B) (eV) | ΔG (A to B) (eV) | B at equilibrium (%) |
| --- | --- | --- | --- | --- |
| COC(O)=COC(=O)c1cccc(Cl)c1 | COC(=O)COC(=O)c1cccc(Cl)c1 | -1.172 | -1.162 | >99 |
| OC(O)=CCC1=CC(=S)C=CC1 | O=C(O)CCc1cccc(S)c1 | -1.969 | -1.962 | >99 |
| O=C(O)CC=C1C=CCC(=S)C1 | O=C(O)CCc1cccc(S)c1 | -1.348 | -1.335 | >99 |
| OC(O)=CCC1=CC(=S)CC=C1 | O=C(O)CCc1cccc(S)c1 | -2.113 | -2.086 | >99 |
| O=C(O)C=CC1=CCCC(S)=C1 | O=C(O)CCc1cccc(S)c1 | -1.172 | -1.165 | >99 |
| CC(N)=C(O)NCCl | CC(N)C(=O)NCCl | -0.975 | -0.965 | >99 |
| C=C(N)C(O)NCCl | CC(N)C(=O)NCCl | -0.962 | -0.989 | >99 |
| CC(N)C(O)=NCCl | CC(N)C(=O)NCCl | -0.612 | -0.621 | >99 |
| CC(=N)C(O)NCCl | CC(N)C(=O)NCCl | -0.817 | -0.810 | >99 |
| C=C(O)OC(N)C(=O)NCC(=O)OC | COC(=O)CNC(=O)C(N)OC(C)=O | -1.043 | -1.075 | >99 |
| COC(=O)CNC(O)C(=N)OC(C)=O | COC(=O)CNC(=O)C(N)OC(C)=O | -0.948 | -0.984 | >99 |
| C=C(O)OC(N)C(O)=NC=C(O)OC | COC(=O)CNC(=O)C(N)OC(C)=O | -2.601 | -2.640 | >99 |
| C=C(O)OC(=N)C(O)NC=C(O)OC | COC(=O)CNC(=O)C(N)OC(C)=O | -3.073 | -3.078 | >99 |
| O=S(=O)(Cc1ccccc1)NC=CO | O=CCNS(=O)(=O)Cc1ccccc1 | -0.260 | -0.277 | >99 |
| C=C1N=CC=C(C(C)(C)C)N1 | Cc1nccc(C(C)(C)C)n1 | -1.081 | -1.092 | >99 |
| C=C1N=C(C(C)(C)C)C=CN1 | Cc1nccc(C(C)(C)C)n1 | -1.048 | -1.057 | >99 |
| CCC1CCCCC1C(=N)O | CCC1CCCCC1C(N)=O | -0.500 | -0.538 | >99 |
| CCC1CCCCC1=C(N)O | CCC1CCCCC1C(N)=O | -1.131 | -1.156 | >99 |
| [O-][N+](O)=C=C(O)F | O=C(F)C[N+](=O)[O-] | -2.520 | -2.486 | >99 |
| O=C(F)C=[N+]([O-])O | O=C(F)C[N+](=O)[O-] | -0.188 | -0.246 | >99 |
| O=[N+]([O-])C=C(O)F | O=C(F)C[N+](=O)[O-] | -0.381 | -0.444 | >99 |
| OCC(CB(O)O)=C(O)O | O=C(O)C(CO)CB(O)O | -0.864 | -0.891 | >99 |
| O=[N+]([O-])N1CCC=C1O | O=C1CCCN1[N+](=O)[O-] | -0.633 | -0.652 | >99 |
| OC(=Nc1cccnc1)c1scc2ccccc12 | O=C(Nc1cccnc1)c1scc2ccccc12 | -0.452 | -0.454 | >99 |
| CN(C)c1cc(Br)n[nH]1 | CN(C)c1cc(Br)[nH]n1 | -0.052 | -0.052 | 89 |